Bond lengths and angles of CN[C@@]12CCC[C@@H](OC)[C@@H]1[C@@H](C#N)CN(P(C)C)C2 (calculated, gas phase, atoms numbered as in the SMILES, hydrogens last)

bond	length (Å)
C1-N2	1.455
N2-C3	1.469
C3-C4	1.536
C4-C5	1.523
C5-C6	1.524
C6-C7	1.521
C7-O8	1.424
O8-C9	1.415
C7-C10	1.541
C10-C11	1.543
C11-C12	1.466
C12#N13	1.157
C11-C14	1.533
C14-N15	1.447
N15-P16	1.707
P16-C17	1.840
P16-C18	1.830
N15-C19	1.452
C10-C3	1.545
C19-C3	1.534
C1-H20	1.089
C1-H21	1.096
C1-H22	1.088
N2-H23	1.012
C4-H24	1.093
C4-H25	1.092
C5-H26	1.092
C5-H27	1.090
C6-H28	1.090
C6-H29	1.093
C7-H30	1.097
C9-H31	1.092
C9-H32	1.086
C9-H33	1.093
C10-H34	1.094
C11-H35	1.091
C14-H36	1.100
C14-H37	1.089
C17-H38	1.091
C17-H39	1.090
C17-H40	1.091
C18-H41	1.088
C18-H42	1.090
C18-H43	1.091
C19-H44	1.089
C19-H45	1.099

angle	value (degrees)
C1-N2-C3	116.5
N2-C3-C4	113.9
N2-C3-C10	106.3
N2-C3-C19	106.9
C4-C3-C10	110.3
C4-C3-C19	110.2
C10-C3-C19	109.1
C3-C4-C5	111.7
C4-C5-C6	110.4
C5-C6-C7	112.2
C6-C7-O8	106.9
C6-C7-C10	112.2
O8-C7-C10	112.2
C7-O8-C9	113.4